Enthalpies of isomers of C15H17N, computed (gas phase, 298.15 K, ±0.7 kcal/mol):

| isomer | ΔH relative to the lowest isomer listed (kcal/mol) |
| --- | --- |
| Cc1ccc([C@H]2CCC=C[C@@H]2CC#N)cc1 | 0.0 |
| CC(C)C1=CCC[C@H]1c1ccc(C#N)cc1 | 1.8 |
| N#CC[C@H]1CCC=C[C@@H]1Cc1ccccc1 | 2.8 |
| CC(C)/C=C(/c1ccc(C#N)cc1)C1CC1 | 25.5 |
| CC#C[C@H]1CCC=C[C@@H]1c1ccc(N)cc1 | 32.8 |